Tautomers, computed (isolated molecules, 298.15 K, ±3 kJ/mol)

tautomer A,tautomer B,ΔH (A to B) (kJ/mol),ΔG (A to B) (kJ/mol),B at equilibrium (%)
C=C(O)Nc1ccccc1NC(C)=O,CC(=O)Nc1ccccc1NC(C)=O,-98.9,-99.8,>99
CC(=O)Nc1ccccc1N=C(C)O,CC(=O)Nc1ccccc1NC(C)=O,-38.5,-39.7,>99
C=C(O)Nc1ccccc1N=C(C)O,CC(=O)Nc1ccccc1NC(C)=O,-143.5,-146.9,>99
CC(O)=Nc1ccccc1N=C(C)O,CC(=O)Nc1ccccc1NC(C)=O,-84.1,-86.7,>99
Nc1cccc(F)c1C=C=[N+]([O-])O,Nc1cccc(F)c1C=C[N+](=O)[O-],-149.7,-148.5,>99